**Calculated conformers of c1cc(NCC2CCCCC2)ccn1 (isolated molecules, atoms numbered as in the SMILES, hydrogens last, ±0.1 kcal/mol)**

conformer	shape	ΔE (kcal/mol)
1	C2-C3-N4-C5 -18°; C3-N4-C5-C6 -67°; N4-C5-C6-C7 174°; C5 on C6 equatorial	0.00
2	C2-C3-N4-C5 -165°; C3-N4-C5-C6 179°; N4-C5-C6-C7 65°; C5 on C6 equatorial	0.50
3	C2-C3-N4-C5 168°; C3-N4-C5-C6 -91°; N4-C5-C6-C7 62°; C5 on C6 equatorial	1.08
4	C2-C3-N4-C5 167°; C3-N4-C5-C6 107°; N4-C5-C6-C7 -65°; C5 on C6 equatorial	1.30
5	C2-C3-N4-C5 -13°; C3-N4-C5-C6 -90°; N4-C5-C6-C7 -61°; C5 on C6 equatorial	1.37